**Bond dissociation enthalpy by substituent, calculated (gas phase, 298.15 K, ±1.9 kJ/mol)**

substituent                molecule                 product                           bond dissociation enthalpy (kJ/mol)
4-(trifluoromethyl)phenyl  FC#CCc1ccc(C(F)(F)F)cc1  FC#C[CH]c1ccc(C(F)(F)F)cc1 + [H]  333.7
acetyl                     CC(=O)CC#CF              CC(=O)[CH]C#CF + [H]              353.6
oxiranyl                   FC#CCC1CO1               FC#C[CH]C1CO1 + [H]               373.3
trimethylsilyl             C[Si](C)(C)CC#CF         C[Si](C)(C)[CH]C#CF + [H]         375.1
ethyl                      CCCC#CF                  CC[CH]C#CF + [H]                  377.3
H                          CC#CF                    [CH2]C#CF + [H]                   387.5

substituent      molecule                product                          bond dissociation enthalpy (kJ/mol)
vinyl            C=CCNC(=O)OCS           C=C[CH]NC(=O)OCS + [H]           332.7
formyl           O=CCNC(=O)OCS           O=C[CH]NC(=O)OCS + [H]           334.8
ethynyl          C#CCNC(=O)OCS           C#C[CH]NC(=O)OCS + [H]           344.3
phenyl           O=C(NCc1ccccc1)OCS      O=C(N[CH]c1ccccc1)OCS + [H]      346.0
carboxy          O=C(O)CNC(=O)OCS        O=C(O)[CH]NC(=O)OCS + [H]        351.6
methoxycarbonyl  COC(=O)CNC(=O)OCS       COC(=O)[CH]NC(=O)OCS + [H]       353.4
carbamoyl        NC(=O)CNC(=O)OCS        NC(=O)[CH]NC(=O)OCS + [H]        355.5
cyano            N#CCNC(=O)OCS           N#C[CH]NC(=O)OCS + [H]           361.6
nitro            O=C(NC[N+](=O)[O-])OCS  O=C(N[CH][N+](=O)[O-])OCS + [H]  372.9
mercapto         O=C(NCS)OCS             O=C(N[CH]S)OCS + [H]             386.9
methylthio       CSCNC(=O)OCS            CS[CH]NC(=O)OCS + [H]            387.4
amino            NCNC(=O)OCS             N[CH]NC(=O)OCS + [H]             387.9
aminomethyl      NCCNC(=O)OCS            NC[CH]NC(=O)OCS + [H]            388.4
hydroxymethyl    O=C(NCCO)OCS            O=C(N[CH]CO)OCS + [H]            391.2
methylsulfonyl   CS(=O)(=O)CNC(=O)OCS    CS(=O)(=O)[CH]NC(=O)OCS + [H]    391.7
ethyl            CCCNC(=O)OCS            CC[CH]NC(=O)OCS + [H]            393.5
dimethylamino    CN(C)CNC(=O)OCS         CN(C)[CH]NC(=O)OCS + [H]         393.6
H                CNC(=O)OCS              [CH2]NC(=O)OCS + [H]             394.5
benzyl           O=C(NCCc1ccccc1)OCS     O=C(N[CH]Cc1ccccc1)OCS + [H]     396.4
isopropyl        CC(C)CNC(=O)OCS         CC(C)[CH]NC(=O)OCS + [H]         396.6
methyl           CCNC(=O)OCS             C[CH]NC(=O)OCS + [H]             396.8
tert-butyl       CC(C)(C)CNC(=O)OCS      CC(C)(C)[CH]NC(=O)OCS + [H]      398.9
methoxy          COCNC(=O)OCS            CO[CH]NC(=O)OCS + [H]            400.2
chloro           O=C(NCCl)OCS            O=C(N[CH]Cl)OCS + [H]            401.1
bromo            O=C(NCBr)OCS            O=C(N[CH]Br)OCS + [H]            404.8
trifluoromethyl  O=C(NCC(F)(F)F)OCS      O=C(N[CH]C(F)(F)F)OCS + [H]      408.3
acetamido        CC(=O)NCNC(=O)OCS       CC(=O)N[CH]NC(=O)OCS + [H]       411.1
acetoxy          CC(=O)OCNC(=O)OCS       CC(=O)O[CH]NC(=O)OCS + [H]       414.7
hydroxy          O=C(NCO)OCS             O=C(N[CH]O)OCS + [H]             415.0
fluoro           O=C(NCF)OCS             O=C(N[CH]F)OCS + [H]             418.2